# Calculated electron affinities of radicals (gas phase, 298.15 K, ±0.5 kcal/mol)

| radical | anion | electron affinity (kcal/mol) |
| --- | --- | --- |
| CCC[C](F)C(=O)O | CCC[C-](F)C(=O)O | 37.0 |
| CN(C)C(F)[CH]C(=O)O | CN(C)C(F)[CH-]C(=O)O | 51.4 |
| CN(C)C(F)CC([O])=O | CN(C)C(F)CC(=O)[O-] | 83.2 |
| CCCC(F)C([O])=O | CCCC(F)C(=O)[O-] | 86.6 |